# Bond lengths and angles, calculated (gas phase, atoms numbered as in the SMILES, hydrogens last)

## O=C(O[C@@H]1CC[C@@H]2C[C@H]3CCCC[C@@H]3S[C@@H]21)C1CC1

bond     length (Å)
O1=C2    1.207
C2-O3    1.346
O3-C4    1.433
C4-C5    1.529
C5-C6    1.543
C6-C7    1.540
C7-C8    1.523
C8-C9    1.526
C9-C10   1.529
C10-C11  1.523
C11-C12  1.524
C12-C13  1.525
C13-C14  1.526
C14-S15  1.813
S15-C16  1.814
C2-C17   1.477
C17-C18  1.511
C18-C19  1.488
C16-C4   1.527
C19-C17  1.511
C16-C7   1.530
C14-C9   1.527

angle      value (degrees)
O1-C2-O3   123.7
O1-C2-C17  125.0
O3-C2-C17  111.3
C2-O3-C4   115.5
O3-C4-C5   109.0
O3-C4-C16  114.4
C5-C4-C16  105.2
C4-C5-C6   105.2
C5-C6-C7   105.6
C6-C7-C8   116.0
C6-C7-C16  104.3
C8-C7-C16  115.3
C7-C8-C9   115.7
C8-C9-C10  110.0

## O=C(O[C@@H]1CC[C@@H]2C[C@H]3CCCC[C@@H]3S[C@H]21)C1CC1

bond     length (Å)
O1=C2    1.208
C2-O3    1.344
O3-C4    1.437
C4-C5    1.543
C5-C6    1.539
C6-C7    1.530
C7-C8    1.521
C8-C9    1.541
C9-C10   1.530
C10-C11  1.522
C11-C12  1.523
C12-C13  1.524
C13-C14  1.527
C14-S15  1.828
S15-C16  1.808
C2-C17   1.477
C17-C18  1.511
C18-C19  1.488
C16-C4   1.521
C19-C17  1.511
C16-C7   1.521
C14-C9   1.529

angle      value (degrees)
O1-C2-O3   123.6
O1-C2-C17  124.9
O3-C2-C17  111.4
C2-O3-C4   114.9
O3-C4-C5   113.5
O3-C4-C16  108.2
C5-C4-C16  105.5
C4-C5-C6   105.6
C5-C6-C7   104.4
C6-C7-C8   116.1
C6-C7-C16  101.9
C8-C7-C16  112.8
C7-C8-C9   114.2
C8-C9-C10  109.6

## O=C(O[C@@H]1CC[C@@H]2C[C@H]3CCCC[C@H]3S[C@@H]21)C1CC1

bond     length (Å)
O1=C2    1.205
C2-O3    1.351
O3-C4    1.436
C4-C5    1.535
C5-C6    1.536
C6-C7    1.531
C7-C8    1.527
C8-C9    1.527
C9-C10   1.527
C10-C11  1.525
C11-C12  1.525
C12-C13  1.526
C13-C14  1.529
C14-S15  1.822
S15-C16  1.805
C2-C17   1.478
C17-C18  1.515
C18-C19  1.489
C16-C4   1.549
C19-C17  1.506
C16-C7   1.535
C14-C9   1.530

angle      value (degrees)
O1-C2-O3   124.5
O1-C2-C17  124.7
O3-C2-C17  110.7
C2-O3-C4   116.2
O3-C4-C5   108.7
O3-C4-C16  111.2
C5-C4-C16  105.4
C4-C5-C6   105.8
C5-C6-C7   104.4
C6-C7-C8   111.3
C6-C7-C16  101.3
C8-C7-C16  113.3
C7-C8-C9   114.7
C8-C9-C10  113.6

## O=C(O[C@@H]1CC[C@@H]2CC[C@H]2C1)[C@@H]1CC[C@H]2CCCCCC[C@@H]21

bond     length (Å)
O1=C2    1.206
C2-O3    1.347
O3-C4    1.449
C4-C5    1.531
C5-C6    1.540
C6-C7    1.509
C7-C8    1.544
C8-C9    1.559
C9-C10   1.542
C10-C11  1.509
C2-C12   1.503
C12-C13  1.522
C13-C14  1.523
C14-C15  1.534
C15-C16  1.524
C16-C17  1.531
C17-C18  1.537
C18-C19  1.537
C19-C20  1.527
C20-C21  1.525
C21-C22  1.530
C11-C4   1.536
C22-C12  1.561
C10-C7   1.525
C22-C15  1.553

angle      value (degrees)
O1-C2-O3   123.8
O1-C2-C12  125.7
O3-C2-C12  110.5
C2-O3-C4   116.6
O3-C4-C5   105.8
O3-C4-C11  108.9
C5-C4-C11  114.7
C4-C5-C6   115.2
C5-C6-C7   105.5
C6-C7-C8   131.1
C6-C7-C10  111.9
C8-C7-C10  87.4
C7-C8-C9   86.4
C8-C9-C10  86.3

## O=C(O[C@@H]1CC[C@H]2CC[C@@H]2C1)[C@H]1CC[C@@H]2CCCCCC[C@H]21

bond     length (Å)
O1=C2    1.206
C2-O3    1.347
O3-C4    1.443
C4-C5    1.533
C5-C6    1.540
C6-C7    1.509
C7-C8    1.544
C8-C9    1.559
C9-C10   1.543
C10-C11  1.510
C2-C12   1.503
C12-C13  1.522
C13-C14  1.524
C14-C15  1.540
C15-C16  1.526
C16-C17  1.529
C17-C18  1.533
C18-C19  1.537
C19-C20  1.533
C20-C21  1.529
C21-C22  1.531
C11-C4   1.528
C22-C12  1.554
C10-C7   1.525
C22-C15  1.550

angle      value (degrees)
O1-C2-O3   123.8
O1-C2-C12  125.4
O3-C2-C12  110.8
C2-O3-C4   116.4
O3-C4-C5   108.9
O3-C4-C11  107.0
C5-C4-C11  114.6
C4-C5-C6   113.7
C5-C6-C7   105.5
C6-C7-C8   131.4
C6-C7-C10  112.1
C8-C7-C10  87.5
C7-C8-C9   86.4
C8-C9-C10  86.3

## O=C(O[C@@H]1CC[C@@H]2CC[C@@H]3CCCC[C@@]23C1)c1cccc(Br)c1

bond      length (Å)
O1=C2     1.208
C2-O3     1.338
O3-C4     1.448
C4-C5     1.512
C5-C6     1.527
C6-C7     1.526
C7-C8     1.548
C8-C9     1.550
C9-C10    1.529
C10-C11   1.517
C11-C12   1.532
C12-C13   1.531
C13-C14   1.533
C14-C15   1.529
C15-C16   1.539
C2-C17    1.490
C17:C18   1.393
C18:C19   1.390
C19:C20   1.391
C20:C21   1.390
C21-Br22  1.888
C21:C23   1.385
C16-C4    1.518
C23:C17   1.394
C15-C7    1.537
C15-C10   1.535

angle      value (degrees)
O1-C2-O3   124.2
O1-C2-C17  123.6
O3-C2-C17  112.2
C2-O3-C4   115.8
O3-C4-C5   106.9
O3-C4-C16  109.7
C5-C4-C16  111.2
C4-C5-C6   109.5
C5-C6-C7   112.8
C6-C7-C8   115.0
C6-C7-C15  114.5
C8-C7-C15  103.8
C7-C8-C9   106.3
C8-C9-C10  104.2